Distorted molecules, calculated positions (Å) and forces (eV/Å, ±0.009). Atoms in the order of the SMILES, hydrogens last

**OOCCOc1ccccc1**

Energy above the relaxed shape: 6.06 eV

O1: at (-1.32, 2.98, -1.11); force (-0.89, 1.19, -2.55)
O2: at (-2.58, 2.09, -1.52); force (2.49, 2.36, 3.29)
C3: at (-2.53, 1.70, -0.02); force (-6.36, -1.57, -8.01)
C4: at (-1.83, 0.55, -0.05); force (5.00, -4.69, 3.57)
O5: at (-0.36, 0.87, 0.13); force (-1.50, -2.91, -0.33)
C6: at (0.52, -0.29, 0.14); force (3.49, 14.74, -0.57)
C7: at (1.85, 0.23, 0.12); force (-1.31, -3.74, -0.03)
C8: at (2.82, -0.77, 0.20); force (4.06, 3.04, 0.94)
C9: at (2.70, -2.14, 0.52); force (-7.55, 3.34, -2.99)
C10: at (1.21, -2.49, 0.27); force (7.26, -4.33, 2.70)
C11: at (0.35, -1.49, 0.15); force (-10.02, -10.16, 1.34)
H12: at (-0.69, 2.27, -1.06); force (0.92, -0.60, -0.08)
H13: at (-3.56, 1.47, 0.01); force (-1.58, -0.95, 0.67)
H14: at (-2.45, 2.44, 0.57); force (1.64, 5.13, 4.12)
H15: at (-2.17, 0.03, 0.85); force (0.49, -0.45, 0.46)
H16: at (-1.96, -0.16, -0.82); force (-0.23, 0.16, -1.04)
H17: at (1.99, 1.27, 0.02); force (0.54, 0.76, -0.13)
H18: at (3.86, -0.21, 0.17); force (-1.57, -1.84, 0.17)
H19: at (3.46, -2.79, 0.62); force (2.20, -2.04, 0.36)
H20: at (1.03, -3.60, 0.50); force (-0.58, 1.98, -0.72)
H21: at (-0.90, -1.81, 0.39); force (3.48, 0.57, -1.16)

**C#CCC[SiH2]B(O)O**

Energy above the relaxed shape: 0.97 eV

C1: at (-1.28, 2.00, -1.29); force (0.03, 0.02, -0.01)
C2: at (-1.53, 0.88, -0.90); force (-0.05, -0.04, 0.01)
C3: at (-1.89, -0.46, -0.44); force (-0.65, 0.12, 0.06)
C4: at (-1.04, -0.95, 0.75); force (-1.14, 0.68, -0.36)
Si5: at (0.69, -1.10, 0.17); force (1.99, -3.55, 3.84)
B6: at (1.97, 0.36, 0.35); force (0.48, 1.08, -0.54)
O7: at (1.57, 1.61, -0.02); force (0.12, 0.51, 0.14)
O8: at (3.27, 0.19, 0.73); force (-0.30, -0.22, 0.00)
H9: at (-1.06, 2.98, -1.64); force (0.00, 0.01, 0.00)
H10: at (-2.94, -0.45, -0.16); force (-0.08, 0.02, -0.08)
H11: at (-1.79, -1.15, -1.28); force (-0.02, -0.01, 0.00)
H12: at (-1.47, -1.90, 1.09); force (0.36, -0.03, -0.11)
H13: at (-1.13, -0.25, 1.58); force (0.07, 0.00, -0.04)
H14: at (1.28, -2.24, 1.40); force (-0.69, 1.63, -1.69)
H15: at (0.84, -1.98, -0.93); force (-0.14, -0.29, -1.22)
H16: at (0.65, 1.65, -0.30); force (0.07, 0.06, -0.01)
H17: at (3.76, 1.01, 0.67); force (-0.06, 0.01, 0.02)

**CCc1cnco1**

Energy above the relaxed shape: 0.35 eV

C1: at (1.81, -0.37, -0.77); force (0.00, -0.02, 0.00)
C2: at (1.09, -0.10, 0.55); force (0.02, 0.06, -0.02)
C3: at (-0.37, 0.07, 0.38); force (-0.55, 0.44, -0.34)
C4: at (-1.47, -0.59, 0.81); force (-0.42, 0.51, -0.39)
N5: at (-2.61, 0.03, 0.32); force (-0.01, 1.72, -1.24)
C6: at (-2.20, 1.07, -0.42); force (3.68, -6.08, 4.54)
O7: at (-0.80, 1.11, -0.39); force (-0.66, 0.61, -0.46)
H8: at (1.45, -1.29, -1.22); force (0.00, 0.01, 0.00)
H9: at (1.64, 0.44, -1.47); force (0.00, 0.01, 0.00)
H10: at (2.88, -0.46, -0.61); force (0.00, 0.00, 0.00)
H11: at (1.50, 0.79, 1.02); force (0.00, 0.00, -0.01)
H12: at (1.25, -0.93, 1.24); force (-0.01, -0.01, 0.01)
H13: at (-1.52, -1.46, 1.44); force (-0.06, 0.02, -0.01)
H14: at (-2.70, 1.75, -0.93); force (-1.99, 2.75, -2.06)